Isomers of C7H13NO3S (computed, gas phase, 298.15 K, ±0.01 eV)

isomer	relative enthalpy (eV)
CS(=O)(=O)[C@@H]1CCC[C@H]1C(N)=O	0.000
CS(=O)(=O)[C@@H]1CCC[C@@H]1C(N)=O	0.188